**Reaction thermochemistry (computed, isolated molecules, 298.15 K, ±0.6 kcal/mol)**

reaction: heat of reaction (kcal/mol) | Gibbs energy of reaction (kcal/mol)
OCC(O)CC1CO1 + chlorine, ClCl = OC(Cl)C(O)CC1CO1 + hydrogen chloride, Cl: -32.7 | -32.5
OCC(O)CC1CO1 + methane, C = ethyloxirane, CCC1CO1 + ethylene glycol, OCCO: 8.5 | 5.2
OCC(O)CC1CO1 + methane, C = ethanol, CCO + (2-hydroxyethyl)oxirane, OCCC1CO1: 8.6 | 5.8
OCC(O)CC1CO1 = O=CC(O)CC1CO1 + hydrogen, [H][H]: 19.5 | 10.0
OCC(O)CC1CO1 = OCC=CC1CO1 + water, O: 13.5 | 1.0
OCC(O)CC1CO1 = C=C(O)CC1CO1 + water, O: 5.1 | -6.2
OCC(O)CC1CO1 + water, O = OCC(O)CC(O)CO: -22.3 | -11.7
OCC(O)CC1CO1 + chlorine, ClCl = OCC(O)CC1(Cl)CO1 + hydrogen chloride, Cl: -30.4 | -30.7